Reaction thermochemistry (calculated, isolated molecules, 298.15 K, machine-learned potential, ±0.7 kcal/mol):

reaction: type; reaction enthalpy (kcal/mol)
COC(CCCl)(OC)P(C)CCl + hydrogen chloride (Cl) -> COC(CCCl)(OC)P(C)C + chlorine (ClCl): reverse of the chlorination of a saturated carbon; 23.3
CC(=O)OC[N+](=O)[O-] + methylcyclopropane (CC1CC1) -> O=C(CC1CC1)OC[N+](=O)[O-] + methane (C): reverse of the exchange of groups with methane; -2.5
C=CNC(NC)Oc1conn1 -> C#CNC(NC)Oc1conn1 + hydrogen ([H][H]): reverse of the hydrogenation of the C#C bond to C=C; 46.7
COC(C)(O)C1CC(=O)N(Br)C1 -> CC(=O)C1CC(=O)N(Br)C1 + methanol (CO): reverse of the addition of methanol to the carbonyl group; 10.3
C=CC=C(CC=C)C(=O)c1ccc(F)cc1Cl + hydrogen chloride (Cl) -> C=CC=C(CC=C)C(=O)c1ccc(F)cc1 + chlorine (ClCl): reverse of the chlorination of the aromatic ring; 26.5
CN(CCl)c1nc2ccccc2[nH]1 + hydrogen chloride (Cl) -> CN(C)c1nc2ccccc2[nH]1 + chlorine (ClCl): reverse of the chlorination of a saturated carbon; 32.6